Relaxed molecules: calculated positions (Å); atoms in the order of the SMILES, hydrogens last

## C=C[C@@H]1C=C[C@H](c2ccc(C)cc2)C=C1

atom  x (Å)   y (Å)   z (Å)
C1    -4.921  -0.681  0.341
C2    -3.600  -0.528  0.275
C3    -2.609  -1.325  1.082
C4    -1.823  -0.420  1.988
C5    -0.494  -0.310  1.967
C6    0.400   -1.078  1.036
C7    1.258   -0.137  0.209
C8    0.665   0.770   -0.669
C9    1.441   1.635   -1.427
C10   2.834   1.621   -1.333
C11   3.673   2.539   -2.177
C12   3.423   0.717   -0.454
C13   2.645   -0.152  0.306
C14   -0.383  -2.006  0.152
C15   -1.712  -2.117  0.172
H16   -5.589  -0.082  -0.261
H17   -5.367  -1.414  1.002
H18   -3.173  0.213   -0.394
H19   -3.186  -2.024  1.699
H20   -2.398  0.180   2.684
H21   -0.004  0.378   2.645
H22   1.091   -1.679  1.640
H23   -0.415  0.797   -0.753
H24   0.961   2.335   -2.099
H25   3.912   2.075   -3.135
H26   4.612   2.778   -1.682
H27   3.147   3.470   -2.385
H28   4.501   0.692   -0.358
H29   3.124   -0.846  0.985
H30   0.192   -2.602  -0.546
H31   -2.202  -2.802  -0.507

Bonds of each atom but hydrogen, with their lengths:
C1: C2 1.331, H16 1.080, H17 1.083
C2: C1 1.331, C3 1.506, H18 1.086
C3: C2 1.506, C4 1.503, C15 1.503, H19 1.096
C4: C3 1.503, C5 1.334, H20 1.084
C5: C4 1.334, C6 1.502, H21 1.083
C6: C5 1.502, C7 1.518, C14 1.502, H22 1.097
C7: C6 1.518, C8 1.395, C13 1.390
C8: C7 1.395, C9 1.387, H23 1.084
C9: C8 1.387, C10 1.396, H24 1.083
C10: C9 1.396, C11 1.503, C12 1.392
C11: C10 1.503, H25 1.091, H26 1.088, H27 1.089
C12: C10 1.392, C13 1.392, H28 1.083
C13: C7 1.390, C12 1.392, H29 1.083
C14: C6 1.502, C15 1.334, H30 1.083
C15: C3 1.503, C14 1.334, H31 1.082

Double bonds: C1=C2, C4=C5, C14=C15
Aromatic bonds: C7:C8, C7:C13, C8:C9, C9:C10, C10:C12, C12:C13

C6 [C@H]: H22, C7, C14 anticlockwise seen from C5

## C=C(C)[C@H](C=O)CCC

atom  x (Å)   y (Å)   z (Å)
C1    -0.995  1.290   2.056
C2    -0.017  0.793   1.295
C3    1.140   1.629   0.833
C4    -0.005  -0.667  0.893
C5    1.053   -1.359  1.730
O6    2.025   -1.918  1.284
C7    0.203   -0.899  -0.597
C8    -0.894  -0.277  -1.448
C9    -0.685  -0.536  -2.932
H10   -1.826  0.676   2.374
H11   -0.990  2.325   2.371
H12   1.108   2.618   1.283
H13   1.129   1.744   -0.251
H14   2.091   1.159   1.092
H15   -0.961  -1.099  1.208
H16   0.883   -1.302  2.821
H17   1.178   -0.509  -0.896
H18   0.249   -1.975  -0.779
H19   -1.862  -0.678  -1.135
H20   -0.940  0.798   -1.263
H21   -1.463  -0.065  -3.533
H22   0.278   -0.144  -3.262
H23   -0.697  -1.605  -3.146

Bonds of each atom but hydrogen, with their lengths:
C1: C2 1.335, H10 1.081, H11 1.082
C2: C1 1.335, C3 1.500, C4 1.514
C3: C2 1.500, H12 1.087, H13 1.090, H14 1.092
C4: C2 1.514, C5 1.516, C7 1.522, H15 1.095
C5: C4 1.516, O6 1.207, H16 1.106
O6: C5 1.207
C7: C4 1.522, C8 1.521, H17 1.092, H18 1.092
C8: C7 1.521, C9 1.521, H19 1.094, H20 1.092
C9: C8 1.521, H21 1.090, H22 1.091, H23 1.090

Double bonds: C1=C2, C5=O6

C4 [C@H]: H15, C5, C7 anticlockwise seen from C2